A relaxed molecule, calculated positions (Å). Atoms in the order of the SMILES, hydrogens last

O=C(/C=C/[C@H](O)[C@H]1CO1)C(F)F:

| atom | x (Å) | y (Å) | z (Å) |
| --- | --- | --- | --- |
| O1 | 2.547 | 0.641 | 1.731 |
| C2 | 1.357 | 0.611 | 1.957 |
| C3 | 0.297 | 0.624 | 0.932 |
| C4 | 0.621 | 0.607 | -0.363 |
| C5 | -0.376 | 0.603 | -1.471 |
| O6 | -1.676 | 0.717 | -0.953 |
| C7 | -0.234 | -0.666 | -2.293 |
| C8 | -0.968 | -1.871 | -1.933 |
| O9 | -1.415 | -1.022 | -3.010 |
| C10 | 0.887 | 0.539 | 3.408 |
| F11 | 0.192 | -0.611 | 3.590 |
| F12 | 0.043 | 1.567 | 3.663 |
| H13 | -0.735 | 0.646 | 1.249 |
| H14 | 1.669 | 0.589 | -0.643 |
| H15 | -0.154 | 1.449 | -2.136 |
| H16 | -2.271 | 0.452 | -1.664 |
| H17 | 0.686 | -0.757 | -2.861 |
| H18 | -0.597 | -2.835 | -2.250 |
| H19 | -1.601 | -1.853 | -1.056 |
| H20 | 1.723 | 0.571 | 4.103 |

Angles: O1–C2–C3 125°, O1–C2–C10 119°, C3–C2–C10 116°, C2–C3–C4 120°, C3–C4–C5 124°, C4–C5–O6 110°, C4–C5–C7 110°, O6–C5–C7 111°, C5–C7–C8 121°, C5–C7–O9 114°, C8–C7–O9 60°, C7–C8–O9 59°, C7–O9–C8 61°, C2–C10–F11 109°, C2–C10–F12 110°, F11–C10–F12 107°